Enthalpies of isomers, calculated (gas phase, 298.15 K):

**C20H22O3 (±1.4 kJ/mol)**

isomer,enthalpy above the lowest of these (kJ/mol)
O=C(OCOc1cccc2ccccc12)[C@H]1CC[C@@H]2CCC[C@H]21,30
O=C(OCOc1cccc2ccccc12)[C@H]1CC[C@H]2CCC[C@@H]21,25
O=C(OCOc1cccc2ccccc12)[C@H]1CC[C@H]2CCC[C@H]21,8
O=C(OCOc1cccc2ccccc12)[C@H]1CC[C@@H]2CCC[C@@H]21,0

**C10H11N5O2 (±3 kJ/mol)**

isomer,enthalpy above the lowest of these (kJ/mol)
C(=N\[C@H]1CCCc2onnc2C1)/c1nnco1,342
O=[N+]([O-])c1cncc(CCCc2ncn[nH]2)c1,341
COc1cc(/N=C/c2ccon2)cc(NN)n1,339
NCc1cc(/C=C/c2conc2C(N)=O)n[nH]1,223
O=C(Nc1ccc(CCO)cc1)n1cnnn1,153
O=C(Nc1ccc(CCO)cc1)c1nnn[nH]1,142
CCOc1cc(NC(C)=O)nc2ncnnc12,120
CC(=O)Nc1cc([C@H](O)c2cnc[nH]2)ncn1,0

**C9H15ClO2 (±0.9 kJ/mol)**

isomer,enthalpy above the lowest of these (kJ/mol)
CC(C)(C)COC(=O)/C=C\CCl,5
CC(C)(C)COC(=O)/C=C/CCl,0

**C12H20N2O2 (±1.1 kJ/mol)**

isomer,enthalpy above the lowest of these (kJ/mol)
CC(=O)N[C@H]1CCC[C@@]2(C=O)CNCC[C@@H]12,3
CC(=O)N[C@H]1CCC[C@@]2(C=O)CNCC[C@H]12,1
CC(=O)N[C@H]1CCC[C@]2(C=O)CNCC[C@@H]12,0
CC(=O)N[C@H]1CCC[C@]2(C=O)CNCC[C@H]12,0

**CH5NO2Si (±1 kJ/mol)**

isomer,enthalpy above the lowest of these (kJ/mol)
O=NOC[SiH3],439
O=[N+]([O-])C[SiH3],421
C[SiH2][N+](=O)[O-],336
O=C(O)N[SiH3],0

**C12H14FN (±1 kJ/mol)**

isomer,enthalpy above the lowest of these (kJ/mol)
Nc1ccc([C@H]2CCC=C[C@H]2F)cc1,2
Nc1ccc([C@H]2CCC=C[C@@H]2F)cc1,0

**C14H20F2N6OSi (±4 kJ/mol)**

isomer,enthalpy above the lowest of these (kJ/mol)
C#CC[Si@](CF)(CCN)/C(=N/[C@]1(NC(C)=O)C[C@@H]1F)c1ncn[nH]1,143
C[Si](C)(C)[C@H](N)c1cc(NNC(F)F)cc(Oc2cnncn2)c1,0

**C8H12N2O2 (±0.9 kJ/mol)**

isomer,enthalpy above the lowest of these (kJ/mol)
C=C[C@H](N/C=C/C(C)=O)C(N)=O,14
C=C[C@H](N/C=C\C(C)=O)C(N)=O,0